Calculated tautomeric equilibria (gas phase, 298.15 K, ±0.5 kcal/mol):

tautomer A	tautomer B	ΔH (A to B) (kcal/mol)	ΔG (A to B) (kcal/mol)	B at equilibrium (%)
S=C1CSC=C1Cc1ccccc1	Sc1cscc1Cc1ccccc1	-8.5	-8.3	>99
NCN1CC(CO)C=C1O	NCN1CC(CO)CC1=O	-24.7	-25.7	>99
Nc1ccc(C=C(O)N=Cc2ccccc2)cc1	Nc1ccc(CC(=O)N=Cc2ccccc2)cc1	-9.5	-10.2	>99
OC(=COC(F)(F)F)ON=CS	O=C(COC(F)(F)F)ON=CS	-21.0	-20.7	>99
OC(=COC(F)(F)F)ONC=S	O=C(COC(F)(F)F)ON=CS	-27.7	-27.1	>99
O=C(COC(F)(F)F)ONC=S	O=C(COC(F)(F)F)ON=CS	-4.5	-4.5	>99